## Vibrations (computed, isolated molecules, harmonic)

### C=C(C)[C@@H]1CC[C@H](C2CC2)CC1, C12H20

Vibrational wavenumbers, cm⁻¹: 20, 57, 68, 162, 176, 180, 197, 258, 264, 300, 368, 377, 419, 488, 505, 514, 537, 627, 731, 764, 798, 799, 831, 836, 869, 909, 910, 919, 941, 967, 971, 984, 1014, 1044, 1052, 1061, 1066, 1072, 1075, 1093, 1104, 1140, 1177, 1186, 1203, 1208, 1229, 1268, 1288, 1314, 1323, 1328, 1335, 1348, 1370, 1378, 1389, 1392, 1417, 1444, 1456, 1473, 1484, 1490, 1494, 1496, 1502, 1508, 1518, 1697, 3003, 3006, 3018, 3026, 3030, 3032, 3037, 3068, 3070, 3076, 3081, 3098, 3125, 3137, 3138, 3142, 3163, 3223, 3225, 3237
Zero-point energy: 184.6 kcal/mol
Entropy at 298.15 K (vibrations below 60 cm^-1 counted as 60): 455.9 J/(mol K)
Rotational constants (GHz): 1.951, 0.490, 0.483

### C=C(C)[C@@H]1CC[C@@H](C2CC2)CC1, C12H20

Vibrational wavenumbers, cm⁻¹: 27, 57, 79, 134, 176, 180, 200, 239, 240, 312, 342, 424, 431, 464, 470, 498, 545, 558, 732, 770, 795, 802, 830, 850, 881, 910, 911, 914, 934, 970, 993, 994, 1019, 1036, 1049, 1061, 1065, 1072, 1080, 1115, 1118, 1137, 1172, 1199, 1202, 1224, 1244, 1259, 1280, 1311, 1322, 1324, 1330, 1333, 1374, 1380, 1388, 1392, 1417, 1437, 1457, 1473, 1485, 1489, 1494, 1495, 1503, 1506, 1518, 1697, 2980, 3004, 3008, 3013, 3018, 3024, 3036, 3066, 3069, 3071, 3076, 3096, 3126, 3138, 3138, 3138, 3144, 3224, 3226, 3237
Zero-point energy: 184.3 kcal/mol
Entropy at 298.15 K (vibrations below 60 cm^-1 counted as 60): 458.0 J/(mol K)
Rotational constants (GHz): 2.534, 0.419, 0.404

### N#C[C@H]1CCCCCCN1, C8H14N2

Vibrational wavenumbers, cm⁻¹: 59, 129, 175, 214, 235, 252, 288, 338, 355, 443, 470, 511, 560, 633, 720, 780, 788, 822, 845, 898, 914, 946, 1006, 1013, 1028, 1060, 1114, 1133, 1162, 1177, 1190, 1244, 1268, 1293, 1300, 1325, 1329, 1360, 1371, 1382, 1399, 1402, 1405, 1425, 1482, 1488, 1493, 1494, 1506, 1516, 1526, 2274, 2986, 3011, 3034, 3038, 3046, 3057, 3059, 3064, 3068, 3081, 3085, 3089, 3109, 3553
Zero-point energy: 135.6 kcal/mol
Entropy at 298.15 K (vibrations below 60 cm^-1 counted as 60): 397.6 J/(mol K)
Rotational constants (GHz): 2.125, 1.040, 0.829

### COC/N=C/Cl, C3H6ClNO

Vibrational wavenumbers, cm⁻¹: 79, 150, 172, 225, 252, 337, 363, 600, 876, 921, 1020, 1068, 1093, 1153, 1190, 1235, 1291, 1328, 1418, 1482, 1503, 1508, 1522, 1698, 2999, 3006, 3035, 3064, 3152, 3174
Zero-point energy: 58.5 kcal/mol
Entropy at 298.15 K (vibrations below 60 cm^-1 counted as 60): 349.9 J/(mol K)
Rotational constants (GHz): 13.308, 1.074, 1.007

### C#CC1(CC)CC(Cl)(Cl)C1, C8H10Cl2

Vibrational wavenumbers, cm⁻¹: 61, 104, 112, 152, 169, 216, 248, 274, 301, 370, 382, 396, 434, 545, 575, 633, 651, 653, 692, 792, 840, 870, 889, 969, 1004, 1025, 1068, 1074, 1104, 1144, 1171, 1208, 1239, 1279, 1285, 1346, 1372, 1420, 1462, 1479, 1495, 1507, 1514, 2168, 3042, 3044, 3089, 3090, 3094, 3117, 3129, 3160, 3162, 3461
Zero-point energy: 98.8 kcal/mol
Entropy at 298.15 K (vibrations below 60 cm^-1 counted as 60): 430.9 J/(mol K)
Rotational constants (GHz): 1.473, 0.701, 0.531

### CSc1ccc2ccc(C(F)(F)F)cc2n1, C11H8F3NS

Vibrational wavenumbers, cm⁻¹: 16, 63, 82, 104, 107, 167, 179, 196, 272, 274, 294, 358, 368, 401, 428, 471, 482, 539, 583, 602, 627, 638, 653, 694, 747, 762, 788, 792, 810, 856, 928, 938, 958, 976, 983, 993, 995, 1081, 1124, 1164, 1172, 1176, 1204, 1230, 1276, 1296, 1348, 1357, 1385, 1419, 1459, 1464, 1472, 1482, 1551, 1600, 1647, 1679, 3063, 3163, 3166, 3182, 3184, 3203, 3208, 3223
Zero-point energy: 105.9 kcal/mol
Entropy at 298.15 K (vibrations below 60 cm^-1 counted as 60): 491.8 J/(mol K)
Rotational constants (GHz): 1.037, 0.236, 0.199